# Computed isomers (isolated molecules, 298.15 K)

## C3H5NS (±0.2 kcal/mol)

| isomer | enthalpy above the lowest of these (kcal/mol) |
| --- | --- |
| N#CCCS | 0.0 |
| C[C@@H](S)C#N | 1.7 |
| CSCC#N | 3.6 |
| N=C/C=C\S | 14.7 |
| C=C/C=N/S | 24.8 |
| NC=C=CS | 35.0 |
| CS[C@@H]1C=N1 | 44.8 |

## C7H5N5O (±0.6 kcal/mol)

| isomer | enthalpy above the lowest of these (kcal/mol) |
| --- | --- |
| NC(=O)c1cncc2nncnc12 | 0.0 |
| O=C(c1cncnc1)c1cnn[nH]1 | 15.9 |
| NC(=O)c1nncc2ccnnc12 | 25.9 |
| c1cnc(Oc2cncnn2)cn1 | 29.5 |
| O/N=C/c1cncc2ncnnc12 | 52.9 |
| c1ccc(/N=N/c2nnno2)cc1 | 69.3 |
| N#C[C@@H]1[C@@H](O)[C@H]1C#Cn1ncnn1 | 98.8 |

## C8H10OS (±0.2 kcal/mol)

| isomer | enthalpy above the lowest of these (kcal/mol) |
| --- | --- |
| C/C=C(\O)Cc1cccs1 | 0.0 |
| C/C=C(/O)Cc1cccs1 | 1.9 |

## C13H18O3 (±0.3 kcal/mol)

| isomer | enthalpy above the lowest of these (kcal/mol) |
| --- | --- |
| CC(=O)CC[C@@H](O)[C@H](O)Cc1ccccc1 | 0.0 |
| CC(=O)CC[C@@H](O)[C@@H](O)Cc1ccccc1 | 1.1 |

## C11H18S2 (±0.2 kcal/mol)

| isomer | enthalpy above the lowest of these (kcal/mol) |
| --- | --- |
| C1C[C@@H]2SC[C@H]3C[C@@H]3CC[C@H]2CS1 | 0.0 |
| C1C[C@@H]2SC[C@@H]3C[C@@H]3CC[C@H]2CS1 | 0.4 |
| C1C[C@@H]2SC[C@@H]3C[C@H]3CC[C@H]2CS1 | 3.1 |
| C1C[C@@H]2SC[C@H]3C[C@@H]3CC[C@@H]2CS1 | 3.6 |

## C10H9N3O2 (±0.2 kcal/mol)

| isomer | enthalpy above the lowest of these (kcal/mol) |
| --- | --- |
| N#Cc1ccc(/C(CC(N)=O)=N/O)cc1 | 0.0 |
| N#Cc1ccc(/C(CC(N)=O)=N\O)cc1 | 3.9 |